# Geometry and vibrations (calculated, gas phase, Å, at the energy minimum)

## CC(C)/N=C\C=C/c1cccs1, C10H13NS

Vibrational wavenumbers, cm⁻¹: 25, 44, 54, 107, 136, 213, 223, 228, 264, 274, 355, 389, 429, 480, 505, 570, 587, 614, 686, 714, 758, 776, 791, 829, 857, 873, 922, 935, 951, 967, 972, 996, 1065, 1089, 1096, 1145, 1157, 1165, 1202, 1240, 1287, 1352, 1381, 1392, 1396, 1406, 1417, 1444, 1474, 1488, 1494, 1502, 1516, 1562, 1634, 1674, 3007, 3034, 3038, 3113, 3116, 3117, 3121, 3124, 3155, 3192, 3218, 3230, 3256
Zero-point energy: 5.630 eV
Entropy at 298.15 K (vibrations below 60 cm^-1 counted as 60): 462.9 J/(mol K)
Rotational constants (GHz): 2.469, 0.311, 0.287

25
CC(C)/N=C\C=C/c1cccs1 C10H13NS
C 2.3906 2.0280 -1.8912
C 2.1361 1.1209 -0.6985
C 3.1839 1.3319 0.3865
N 0.8281 1.4559 -0.1441
C 0.0838 0.5270 0.3226
C 0.3991 -0.8967 0.4597
C -0.5100 -1.8660 0.6867
C -1.9572 -1.7220 0.6905
C -2.7715 -0.8447 0.0114
C -4.1486 -1.0458 0.2800
C -4.3675 -2.0776 1.1503
S -2.9043 -2.8078 1.6404
H 1.6281 1.8851 -2.6553
H 3.3660 1.8187 -2.3303
H 2.3624 3.0699 -1.5739
H 2.1741 0.0811 -1.0397
H 4.1829 1.1411 -0.0050
H 3.0097 0.6695 1.2343
H 3.1400 2.3599 0.7453
H -0.8827 0.8372 0.7123
H 1.4403 -1.1878 0.4487
H -0.1387 -2.8648 0.8856
H -2.3947 -0.1109 -0.6838
H -4.9415 -0.4601 -0.1581
H -5.3085 -2.4419 1.5255

## CC(C)/N=C\C=C\c1cccs1, C10H13NS

Vibrational wavenumbers, cm⁻¹: 31, 39, 62, 91, 145, 179, 227, 251, 260, 275, 333, 367, 375, 473, 491, 562, 597, 631, 643, 713, 728, 768, 823, 828, 864, 874, 918, 932, 946, 955, 968, 991, 1064, 1100, 1127, 1160, 1162, 1202, 1233, 1250, 1296, 1326, 1345, 1382, 1392, 1403, 1415, 1425, 1468, 1489, 1494, 1502, 1516, 1556, 1656, 1674, 3003, 3035, 3040, 3087, 3115, 3117, 3122, 3126, 3144, 3181, 3211, 3228, 3255
Zero-point energy: 5.619 eV
Entropy at 298.15 K (vibrations below 60 cm^-1 counted as 60): 466.5 J/(mol K)
Rotational constants (GHz): 2.230, 0.313, 0.288

25
CC(C)/N=C\C=C\c1cccs1 C10H13NS
C -3.7303 1.6639 -0.3006
C -2.2468 1.4353 -0.0650
C -1.4887 2.7546 0.0036
N -2.0891 0.7365 1.2073
C -1.0963 -0.0499 1.3761
C -0.0166 -0.3792 0.4514
C 0.9571 -1.2322 0.8196
C 2.0957 -1.6302 0.0231
C 3.0796 -2.5159 0.3936
C 4.0710 -2.6983 -0.6036
C 3.8272 -1.9459 -1.7174
S 2.3965 -1.0183 -1.5617
H -4.2663 0.7166 -0.3259
H -4.1446 2.2666 0.5068
H -3.8927 2.1814 -1.2460
H -1.8544 0.8409 -0.8971
H -0.4191 2.5862 0.1270
H -1.6480 3.3341 -0.9053
H -1.8412 3.3378 0.8541
H -1.0270 -0.5364 2.3489
H 0.0081 0.0803 -0.5283
H 0.9124 -1.6762 1.8093
H 3.0796 -3.0143 1.3514
H 4.9232 -3.3512 -0.5010
H 4.4107 -1.8861 -2.6202

## O=C(c1nnon1)N(B(O)OCO)c1nc([N+](=O)[O-])n[nH]1, C5H5BN8O7

Vibrational wavenumbers, cm⁻¹: 22, 30, 34, 52, 57, 70, 85, 96, 133, 135, 162, 208, 230, 246, 266, 287, 335, 357, 408, 427, 474, 500, 526, 552, 579, 615, 638, 656, 664, 671, 690, 719, 747, 769, 790, 792, 834, 845, 945, 963, 1000, 1021, 1043, 1064, 1091, 1102, 1139, 1150, 1190, 1223, 1299, 1323, 1336, 1360, 1368, 1407, 1424, 1446, 1470, 1483, 1511, 1536, 1551, 1569, 1606, 1622, 1756, 3071, 3170, 3642, 3654, 3817
Zero-point energy: 4.405 eV
Entropy at 298.15 K (vibrations below 60 cm^-1 counted as 60): 586.5 J/(mol K)
Rotational constants (GHz): 0.392, 0.248, 0.166

26
O=C(c1nnon1)N(B(O)OCO)c1nc([N+](=O)[O-])n[nH]1 C5H5BN8O7
O -2.8905 -0.2147 -0.3640
C -1.7918 0.2527 -0.5723
C -1.6525 1.3383 -1.5816
N -2.2973 1.3251 -2.7978
N -2.0576 2.4225 -3.3490
O -1.2590 3.1810 -2.4791
N -1.0269 2.4542 -1.3702
N -0.6657 -0.1045 0.1604
B -0.8194 -0.7816 1.4693
O -2.0092 -1.2468 1.8943
O 0.2967 -0.8768 2.2304
C 0.1797 -1.5693 3.4882
O -0.1462 -2.8978 3.3203
C 0.5936 0.1195 -0.4025
N 0.8566 0.1063 -1.6917
C 2.1782 0.3703 -1.6926
N 2.9407 0.4773 -2.9279
O 4.1445 0.6275 -2.8192
O 2.3051 0.4093 -3.9653
N 2.7596 0.5224 -0.5254
N 1.7086 0.3735 0.3041
H -2.6983 -1.1063 1.2259
H 1.1638 -1.5250 3.9388
H -0.5540 -1.0371 4.0927
H -1.0830 -2.9511 3.1113
H 1.8243 0.3310 1.3031

## COC(=O)C1CCN(S)CC1, C7H13NO2S

Vibrational wavenumbers, cm⁻¹: 29, 61, 108, 151, 162, 213, 235, 258, 276, 321, 347, 388, 401, 460, 478, 505, 686, 709, 784, 824, 858, 925, 955, 959, 1002, 1005, 1030, 1072, 1081, 1137, 1148, 1173, 1186, 1203, 1216, 1234, 1279, 1296, 1314, 1325, 1354, 1372, 1380, 1409, 1418, 1479, 1482, 1496, 1496, 1497, 1509, 1509, 1793, 2539, 2928, 2930, 3025, 3046, 3061, 3065, 3108, 3108, 3110, 3112, 3147, 3178
Zero-point energy: 5.477 eV
Entropy at 298.15 K (vibrations below 60 cm^-1 counted as 60): 443.0 J/(mol K)
Rotational constants (GHz): 3.035, 0.415, 0.381

24
COC(=O)C1CCN(S)CC1 C7H13NO2S
C 2.3722 -1.9862 2.4948
O 1.8253 -1.3996 1.3090
C 0.9431 -0.4096 1.5332
O 0.6405 -0.0322 2.6364
C 0.3947 0.1322 0.2371
C -0.4167 -0.9371 -0.4989
C -0.9898 -0.3683 -1.7862
N -1.8077 0.8096 -1.5082
S -2.6798 1.3517 -2.8518
C -1.0389 1.8646 -0.8495
C -0.4660 1.3645 0.4663
H 2.9251 -1.2431 3.0634
H 1.5782 -2.3902 3.1172
H 3.0314 -2.7754 2.1522
H 1.2544 0.3919 -0.3895
H -1.2366 -1.2717 0.1405
H 0.2095 -1.7987 -0.7271
H -0.1668 -0.1060 -2.4718
H -1.6167 -1.1022 -2.2875
H -1.6641 1.7227 -3.6690
H -1.7037 2.7093 -0.6847
H -0.2235 2.2046 -1.5095
H -1.2803 1.1128 1.1460
H 0.1163 2.1562 0.9376

## C=CCC[C@H](C)OC(=O)CC, C9H16O2

Vibrational wavenumbers, cm⁻¹: 30, 49, 52, 66, 90, 132, 160, 168, 215, 232, 279, 290, 327, 406, 461, 472, 503, 590, 647, 677, 771, 814, 868, 903, 934, 938, 952, 974, 1020, 1030, 1054, 1063, 1110, 1116, 1128, 1160, 1205, 1229, 1249, 1280, 1290, 1319, 1329, 1359, 1380, 1408, 1414, 1418, 1427, 1461, 1472, 1480, 1496, 1500, 1503, 1509, 1511, 1695, 1791, 3029, 3037, 3046, 3056, 3057, 3068, 3076, 3093, 3093, 3124, 3135, 3138, 3141, 3141, 3146, 3236
Zero-point energy: 6.449 eV
Entropy at 298.15 K (vibrations below 60 cm^-1 counted as 60): 485.4 J/(mol K)
Rotational constants (GHz): 1.859, 0.474, 0.410

27
C=CCC[C@H](C)OC(=O)CC C9H16O2
C -0.6521 -4.5149 0.2915
C 0.0297 -3.4256 0.6421
C -0.3032 -2.0366 0.1990
C 0.8319 -1.4033 -0.6016
C 0.5297 0.0107 -1.0509
C 1.6292 0.6062 -1.9030
O 0.3790 0.7954 0.1558
C -0.3667 1.9095 0.0546
O -0.9039 2.2697 -0.9622
C -0.4370 2.6284 1.3759
C -1.3059 3.8702 1.3153
H -0.3635 -5.4972 0.6357
H -1.5230 -4.4467 -0.3475
H 0.8992 -3.5310 1.2833
H -0.5030 -1.4111 1.0714
H -1.2142 -2.0535 -0.4035
H 1.7496 -1.3952 -0.0080
H 1.0312 -2.0053 -1.4906
H -0.4199 0.0468 -1.5857
H 2.5725 0.5962 -1.3579
H 1.3867 1.6295 -2.1796
H 1.7499 0.0222 -2.8146
H 0.5859 2.8672 1.6708
H -0.8026 1.9158 2.1163
H -2.3263 3.6153 1.0387
H -0.9303 4.5691 0.5717
H -1.3230 4.3682 2.2827

## N[C@H]1NCNCC[C@H]1/N=C/c1ccccn1, C11H17N5

Vibrational wavenumbers, cm⁻¹: 24, 37, 52, 100, 109, 142, 213, 250, 265, 291, 316, 346, 363, 379, 397, 413, 445, 479, 531, 539, 574, 620, 655, 685, 746, 755, 786, 799, 818, 858, 888, 904, 917, 946, 981, 992, 998, 1009, 1018, 1022, 1058, 1064, 1086, 1108, 1113, 1127, 1156, 1163, 1182, 1201, 1227, 1247, 1260, 1268, 1285, 1312, 1321, 1336, 1352, 1359, 1376, 1394, 1408, 1423, 1432, 1472, 1482, 1486, 1499, 1506, 1507, 1514, 1617, 1638, 1662, 1700, 2950, 2958, 2995, 3043, 3052, 3054, 3078, 3084, 3094, 3176, 3192, 3210, 3218, 3495, 3521, 3524, 3580
Zero-point energy: 7.763 eV
Entropy at 298.15 K (vibrations below 60 cm^-1 counted as 60): 497.6 J/(mol K)
Rotational constants (GHz): 1.295, 0.228, 0.224

33
N[C@H]1NCNCC[C@H]1/N=C/c1ccccn1 C11H17N5
N -0.1744 1.8530 -1.8551
C 0.8736 0.8553 -1.7597
N 2.0680 1.3303 -1.0694
C 3.3092 0.7692 -1.5391
N 3.5324 -0.6174 -1.1462
C 2.5505 -1.5596 -1.6779
C 1.2633 -1.5343 -0.8592
C 0.2524 -0.4196 -1.1722
N -0.4082 -0.0756 0.0791
C -1.6003 -0.4849 0.2376
C -2.3617 -0.2159 1.4717
C -1.8130 0.5153 2.5260
C -2.5885 0.7340 3.6518
C -3.8788 0.2160 3.6857
C -4.3343 -0.5011 2.5871
N -3.6010 -0.7207 1.4937
H -0.5420 2.0371 -0.9291
H 0.2361 2.7185 -2.1804
H 1.1895 0.6239 -2.7792
H 1.9743 1.2196 -0.0668
H 4.1373 1.3528 -1.1374
H 3.3081 0.8926 -2.6316
H 4.4626 -0.8930 -1.4344
H 2.9830 -2.5560 -1.5931
H 2.3399 -1.3931 -2.7451
H 0.7429 -2.4877 -0.9684
H 1.5550 -1.4505 0.1882
H -0.4823 -0.7769 -1.9036
H -2.1396 -1.0579 -0.5218
H -0.8032 0.8873 2.4384
H -2.1985 1.2972 4.4877
H -4.5199 0.3615 4.5426
H -5.3323 -0.9197 2.5802